# Calculated proton affinities of NNC1CCCO1 (isolated molecules, 298.15 K, from a machine-learned potential, ±0.019 eV)

ion formed      atom  proton affinity (eV)
N[NH2+]C1CCCO1  N     9.498
[NH3+]NC1CCCO1  N     9.451